Vibrations, calculated (gas phase, harmonic)

CO/C=C/Br, C3H5BrO

Harmonic vibrations (cm^-1): 149, 204, 265, 273, 321, 520, 751, 831, 955, 976, 1184, 1185, 1246, 1265, 1350, 1475, 1504, 1516, 1666, 3024, 3093, 3167, 3217, 3255
Zero-point energy: 47.7 kcal/mol
Entropy at 298.15 K (vibrations below 60 cm^-1 counted as 60): 328.7 J/(mol K)
Rotational constants (GHz): 17.546, 1.120, 1.060

CO/C=C/C(=O)O, C4H6O3

Harmonic vibrations (cm^-1): 85, 146, 166, 255, 285, 355, 461, 568, 601, 673, 760, 840, 978, 998, 1009, 1136, 1185, 1216, 1282, 1284, 1349, 1410, 1479, 1506, 1515, 1686, 1794, 3036, 3110, 3174, 3215, 3243, 3778
Zero-point energy: 63.7 kcal/mol
Entropy at 298.15 K (vibrations below 60 cm^-1 counted as 60): 351.1 J/(mol K)
Rotational constants (GHz): 7.342, 1.342, 1.143

CO/C=C\C(C)C, C6H12O

Harmonic vibrations (cm^-1): 20, 30, 140, 168, 233, 252, 259, 318, 380, 419, 558, 692, 757, 836, 929, 935, 954, 974, 993, 1140, 1155, 1172, 1184, 1200, 1236, 1290, 1344, 1357, 1399, 1416, 1436, 1488, 1494, 1497, 1505, 1509, 1514, 1517, 1722, 3018, 3026, 3028, 3064, 3085, 3096, 3104, 3115, 3117, 3147, 3155, 3173
Zero-point energy: 106.6 kcal/mol
Entropy at 298.15 K (vibrations below 60 cm^-1 counted as 60): 388.3 J/(mol K)
Rotational constants (GHz): 5.476, 1.237, 1.180

CO/C=C\C(N)=O, C4H7NO2

Harmonic vibrations (cm^-1): 39, 56, 164, 177, 213, 345, 356, 382, 544, 620, 727, 739, 825, 864, 953, 1009, 1128, 1150, 1185, 1214, 1301, 1368, 1447, 1491, 1507, 1514, 1624, 1692, 1749, 3037, 3112, 3161, 3169, 3231, 3602, 3748
Zero-point energy: 70.7 kcal/mol
Entropy at 298.15 K (vibrations below 60 cm^-1 counted as 60): 371.8 J/(mol K)
Rotational constants (GHz): 7.547, 1.448, 1.225

CO/C=C\CC(=O)O, C5H8O3

Harmonic vibrations (cm^-1): 23, 45, 62, 130, 179, 220, 341, 419, 484, 526, 615, 652, 700, 740, 898, 933, 956, 983, 1102, 1152, 1166, 1185, 1207, 1240, 1286, 1307, 1396, 1440, 1460, 1491, 1506, 1515, 1730, 1820, 3023, 3035, 3091, 3102, 3157, 3164, 3222, 3777
Zero-point energy: 80.7 kcal/mol
Entropy at 298.15 K (vibrations below 60 cm^-1 counted as 60): 398.5 J/(mol K)
Rotational constants (GHz): 5.845, 0.833, 0.764

CO/C=C/CN, C4H9NO

Harmonic vibrations (cm^-1): 98, 120, 216, 257, 286, 329, 379, 465, 627, 815, 855, 927, 969, 987, 1050, 1154, 1173, 1184, 1213, 1254, 1291, 1322, 1375, 1430, 1478, 1502, 1515, 1517, 1653, 1711, 2986, 3023, 3057, 3090, 3160, 3191, 3198, 3498, 3588
Zero-point energy: 82.8 kcal/mol
Entropy at 298.15 K (vibrations below 60 cm^-1 counted as 60): 346.0 J/(mol K)
Rotational constants (GHz): 10.569, 1.557, 1.461